**Conformers (computed, gas phase, atoms numbered as in the SMILES, hydrogens last, from a machine-learned potential, ±0.1 kcal/mol)**

C1CC[C@H](OCN2CC[C@H]3CCNC[C@H]3CC2)NC1:

conformer	shape	energy above the lowest (kcal/mol)
1	C3-C4-O5-C6 170°; C4-O5-C6-N7 -179°; O5-C6-N7-C8 -69°	0.00
2	C3-C4-O5-C6 169°; C4-O5-C6-N7 -173°; O5-C6-N7-C8 -68°	2.58
3	C3-C4-O5-C6 66°; C4-O5-C6-N7 63°; O5-C6-N7-C8 -163°	2.66
4	C3-C4-O5-C6 98°; C4-O5-C6-N7 89°; O5-C6-N7-C8 -78°	2.89
5	C3-C4-O5-C6 170°; C4-O5-C6-N7 -163°; O5-C6-N7-C8 65°	3.16

C1CC[C@H](OCN2CC[C@H]3CCNC[C@@H]3CC2)NC1:

conformer	shape	energy above the lowest (kcal/mol)
1	C3-C4-O5-C6 170°; C4-O5-C6-N7 180°; O5-C6-N7-C8 64°; O5 on C4 axial; C9 on C10 equatorial; C16 on C15 equatorial	0.00
2	C3-C4-O5-C6 157°; C4-O5-C6-N7 -72°; O5-C6-N7-C8 -66°; O5 on C4 axial; C9 on C10 equatorial; C16 on C15 equatorial	0.19
3	C3-C4-O5-C6 85°; C4-O5-C6-N7 -176°; O5-C6-N7-C8 67°; O5 on C4 axial; C9 on C10 equatorial; C16 on C15 equatorial	0.97
4	C3-C4-O5-C6 176°; C4-O5-C6-N7 -162°; O5-C6-N7-C8 -164°; O5 on C4 axial; C9 on C10 equatorial; C16 on C15 equatorial	2.80
5	C3-C4-O5-C6 68°; C4-O5-C6-N7 162°; O5-C6-N7-C8 -67°; O5 on C4 axial; C9 on C10 equatorial; C16 on C15 equatorial	2.90